# Proton affinities (calculated, gas phase, 298.15 K, ±0.5 kcal/mol)

## CC(=O)Nc1ccc(C(N)=O)s1

{"ion_formed": "CC(=O)Nc1ccc(C(N)=[OH+])s1", "atom": "O", "proton_affinity_kcal_per_mol": 220.9}
{"ion_formed": "CC(=[OH+])Nc1ccc(C(N)=O)s1", "atom": "O", "proton_affinity_kcal_per_mol": 208.0}

## CC(=O)Nc1ccc(CN)s1

{"ion_formed": "CC(=O)Nc1ccc(C[NH3+])s1", "atom": "N", "proton_affinity_kcal_per_mol": 224.1}
{"ion_formed": "CC(=[OH+])Nc1ccc(CN)s1", "atom": "O", "proton_affinity_kcal_per_mol": 216.4}

## CC(=O)Nc1ccc([N+](=O)[O-])s1

{"ion_formed": "CC(=[OH+])Nc1ccc([N+](=O)[O-])s1", "atom": "O", "proton_affinity_kcal_per_mol": 199.7}